Reaction enthalpies from bond strengths (computed, gas phase, 298.15 K, bond dissociation enthalpies in kJ/mol, machine-learned potential, ±2 kJ/mol)

C=CCC(N)CS(C)(=O)=O + S (hydrogen sulfide) → C=CS + CC(N)CS(C)(=O)=O
Broken: C-C in C=CCC(N)CS(C)(=O)=O 428, S-H in S (hydrogen sulfide) 380
Formed: C-S in C=CS 361, C-H in CC(N)CS(C)(=O)=O 432
ΔH = 808 - 793 = 15 kJ/mol

C=C(C)CC#Cc1ccc(N)cc1 + [H][H] (hydrogen) → C=C(C)C (isobutene) + C#Cc1ccc(N)cc1 ((4-aminophenyl)acetylene)
Broken: C-C in C=C(C)CC#Cc1ccc(N)cc1 438, H-H in [H][H] (hydrogen) 435
Formed: C-H in C=C(C)C (isobutene) 372, C-H in C#Cc1ccc(N)cc1 ((4-aminophenyl)acetylene) 529
ΔH = 873 - 901 = -28 kJ/mol